Calculated electron affinities of radicals (gas phase, 298.15 K, machine-learned potential, ±2 kJ/mol)

radical	anion	electron affinity (kJ/mol)
CP(C)[CH]C(=O)OP(=O)(O)O	CP(C)[CH-]C(=O)OP(=O)(O)O	295.2
CP(C)CC(=O)OP([O])(=O)O	CP(C)CC(=O)OP(=O)([O-])O	469.2